A distorted molecule: calculated positions (Å) and forces (eV/Å, ±0.009); atoms in the order of the SMILES, hydrogens last

## CC#C/C=C\c1ccccc1

Energy above the relaxed shape: 2.500 eV

C1: at (-3.272, 1.827, -1.600); force (0.375, -1.381, -0.101)
C2: at (-2.710, 1.241, -0.328); force (1.089, 0.292, -1.224)
C3: at (-2.039, 0.758, 0.577); force (-2.533, 1.625, -3.539)
C4: at (-1.551, 0.253, 1.701); force (5.992, -2.656, 3.633)
C5: at (-0.252, -0.290, 1.963); force (-0.495, 0.578, -0.703)
C6: at (0.802, -0.471, 0.897); force (-1.845, 0.331, -1.158)
C7: at (0.560, -0.213, -0.499); force (4.384, -2.026, -0.566)
C8: at (1.706, -0.581, -1.486); force (-3.380, 1.271, 7.074)
C9: at (2.864, -1.012, -0.918); force (1.467, -1.169, -4.775)
C10: at (2.980, -1.300, 0.383); force (4.803, -1.571, 2.637)
C11: at (2.033, -1.007, 1.271); force (-1.831, 0.160, 3.694)
H12: at (-4.329, 1.637, -1.446); force (-0.392, -0.433, -0.927)
H13: at (-2.836, 1.397, -2.641); force (-1.062, 0.927, 2.747)
H14: at (-3.271, 2.906, -1.571); force (0.711, 0.307, -0.145)
H15: at (-1.941, 0.453, 2.636); force (-1.855, 0.403, 1.493)
H16: at (0.103, -0.568, 3.059); force (-1.126, 0.687, -2.425)
H17: at (-0.371, 0.099, -0.861); force (-0.969, 0.451, -0.421)
H18: at (1.616, -0.428, -2.460); force (-0.572, 0.627, -4.024)
H19: at (3.661, -1.339, -1.687); force (-0.986, 0.677, 1.606)
H20: at (3.995, -1.731, 0.792); force (-2.113, 0.802, -0.954)
H21: at (2.113, -1.196, 2.402); force (0.340, 0.098, -1.925)

Bond to hydrogen, length, relaxed length, force on H away from its neighbour:
C1–H12 1.085 1.088 0.326
C1–H13 1.208 1.087 -3.081
C1–H14 1.079 1.089 0.304
C4–H15 1.033 1.083 2.130
C5–H16 1.185 1.084 -2.741
C7–H17 1.046 1.078 1.142
C8–H18 0.990 1.082 4.108
C9–H19 1.155 1.081 -1.942
C10–H20 1.176 1.080 -2.449
C11–H21 1.149 1.082 -1.887